Proton affinities, computed (isolated molecules, 298.15 K, ±0.5 kcal/mol):

**ON=CC1CCOCS1**

ion formed,atom,proton affinity (kcal/mol)
O[NH+]=CC1CCOCS1,N,205.6
ON=CC1CCOC[SH+]1,S,202.3

**CC(C)c1nccc(N(C)C)n1**

ion formed,atom,proton affinity (kcal/mol)
CC(C)c1nc(N(C)C)cc[nH+]1,N,239.0
CC(C)c1nccc(N(C)C)[nH+]1,N,230.4
CC(C)c1nccc([NH+](C)C)n1,N,216.1

**C=Cc1nc(Br)c[nH]1**

ion formed,atom,proton affinity (kcal/mol)
C=Cc1[nH]cc(Br)[nH+]1,N,223.7

**NC(C(=O)OCF)c1ccccc1**

ion formed,atom,proton affinity (kcal/mol)
[NH3+]C(C(=O)OCF)c1ccccc1,N,219.0

**Cc1cccnc1CC(=O)O**

ion formed,atom,proton affinity (kcal/mol)
Cc1ccc[nH+]c1CC(=O)O,N,231.6

**CC(C)(C)c1cc(NS(=O)(=O)c2cccnn2)ccn1**

ion formed,atom,proton affinity (kcal/mol)
CC(C)(C)c1cc(NS(=O)(=O)c2cccnn2)cc[nH+]1,N,235.4
CC(C)(C)c1cc(NS(=O)(=O)c2cccn[nH+]2)ccn1,N,213.0
CC(C)(C)c1cc(NS(=O)(=O)c2ccc[nH+]n2)ccn1,N,210.1
CC(C)(C)c1cc(NS(=O)(=[OH+])c2cccnn2)ccn1,O,193.4

**NCCSCCO**

ion formed,atom,proton affinity (kcal/mol)
[NH3+]CCSCCO,N,230.7
NCC[SH+]CCO,S,210.2

**C#CC1CC1C=CO**

ion formed,atom,proton affinity (kcal/mol)
C#CC1CC1C=C[OH2+],O,190.1

**CC=CCOO**

ion formed,atom,proton affinity (kcal/mol)
CC=CC[OH+]O,O,184.8
CC=CCO[OH2+],O,179.5

**O=C1C=CCC([N+](=O)[O-])C1**

ion formed,atom,proton affinity (kcal/mol)
O=[N+]([O-])C1CC=CC(=[OH+])C1,O,198.8

**C#Cc1cc(N(NC(N)=O)C(F)F)nnc1C(N)=O**

ion formed,atom,proton affinity (kcal/mol)
C#Cc1cc(N(NC(N)=O)C(F)F)n[nH+]c1C(N)=O,N,223.2
C#Cc1cc(N(NC(N)=O)C(F)F)nnc1C(N)=[OH+],O,219.0
C#Cc1cc(N(NC(N)=O)C(F)F)[nH+]nc1C(N)=O,N,218.1
C#Cc1cc(N(NC(N)=[OH+])C(F)F)nnc1C(N)=O,O,214.8
C#Cc1cc([NH+](NC(N)=O)C(F)F)nnc1C(N)=O,N,199.8

**C1CCNC2CC2CC1**

ion formed,atom,proton affinity (kcal/mol)
C1CC[NH2+]C2CC2CC1,N,227.9